Effects of one substituent (calculated, gas phase, 298.15 K, machine-learned potential, ±0.5 kcal/mol)

Bond dissociation enthalpy:

substituent	molecule	product	bond dissociation enthalpy (kcal/mol)
trimethylsilyl	COC(O)(Cl)C[Si](C)(C)C	CO[C](Cl)C[Si](C)(C)C + [OH]	97.9
H	COC(C)(O)Cl	CO[C](C)Cl + [OH]	98.7
fluoro	COC(O)(Cl)CF	CO[C](Cl)CF + [OH]	99.6
2-furyl	COC(O)(Cl)Cc1ccco1	CO[C](Cl)Cc1ccco1 + [OH]	101.0
ethynyl	C#CCC(O)(Cl)OC	C#CC[C](Cl)OC + [OH]	101.0
formyl	COC(O)(Cl)CC=O	CO[C](Cl)CC=O + [OH]	101.6

substituent	molecule	product	bond dissociation enthalpy (kcal/mol)
tert-butyl	CSc1cnc(C(C)(C)C)nc1	CSc1[c]nc(C(C)(C)C)nc1 + [H]	104.2
phenyl	CSc1cnc(-c2ccccc2)nc1	CSc1[c]nc(-c2ccccc2)nc1 + [H]	104.5
isopropyl	CSc1cnc(C(C)C)nc1	CSc1[c]nc(C(C)C)nc1 + [H]	105.0
acetyl	CSc1cnc(C(C)=O)nc1	CSc1[c]nc(C(C)=O)nc1 + [H]	105.1
vinyl	C=Cc1ncc(SC)cn1	C=Cc1n[c]c(SC)cn1 + [H]	105.1
ethyl	CCc1ncc(SC)cn1	CCc1n[c]c(SC)cn1 + [H]	105.2
cyclopropyl	CSc1cnc(C2CC2)nc1	CSc1[c]nc(C2CC2)nc1 + [H]	105.3
methyl	CSc1cnc(C)nc1	CSc1[c]nc(C)nc1 + [H]	105.3
benzyl	CSc1cnc(Cc2ccccc2)nc1	CSc1[c]nc(Cc2ccccc2)nc1 + [H]	105.4
aminomethyl	CSc1cnc(CN)nc1	CSc1[c]nc(CN)nc1 + [H]	105.4
carbamoyl	CSc1cnc(C(N)=O)nc1	CSc1[c]nc(C(N)=O)nc1 + [H]	105.5
methylthio	CSc1cnc(SC)nc1	CSc1[c]nc(SC)nc1 + [H]	105.5
formyl	CSc1cnc(C=O)nc1	CSc1[c]nc(C=O)nc1 + [H]	105.6
H	CSc1cncnc1	CSc1[c]ncnc1 + [H]	105.7
ethynyl	C#Cc1ncc(SC)cn1	C#Cc1n[c]c(SC)cn1 + [H]	105.7
methoxycarbonyl	COC(=O)c1ncc(SC)cn1	COC(=O)c1n[c]c(SC)cn1 + [H]	105.7
hydroxymethyl	CSc1cnc(CO)nc1	CSc1[c]nc(CO)nc1 + [H]	106.0
mercapto	CSc1cnc(S)nc1	CSc1[c]nc(S)nc1 + [H]	106.0
acetamido	CSc1cnc(NC(C)=O)nc1	CSc1[c]nc(NC(C)=O)nc1 + [H]	106.1
carboxy	CSc1cnc(C(=O)O)nc1	CSc1[c]nc(C(=O)O)nc1 + [H]	106.1
dimethylamino	CSc1cnc(N(C)C)nc1	CSc1[c]nc(N(C)C)nc1 + [H]	106.2
methoxy	COc1ncc(SC)cn1	COc1n[c]c(SC)cn1 + [H]	106.5
bromo	CSc1cnc(Br)nc1	CSc1[c]nc(Br)nc1 + [H]	106.5
chloro	CSc1cnc(Cl)nc1	CSc1[c]nc(Cl)nc1 + [H]	106.6
methylsulfonyl	CSc1cnc(S(C)(=O)=O)nc1	CSc1[c]nc(S(C)(=O)=O)nc1 + [H]	106.7
acetoxy	CSc1cnc(OC(C)=O)nc1	CSc1[c]nc(OC(C)=O)nc1 + [H]	106.7
trifluoromethyl	CSc1cnc(C(F)(F)F)nc1	CSc1[c]nc(C(F)(F)F)nc1 + [H]	106.8
cyano	CSc1cnc(C#N)nc1	CSc1[c]nc(C#N)nc1 + [H]	106.8
fluoro	CSc1cnc(F)nc1	CSc1[c]nc(F)nc1 + [H]	106.8
hydroxy	CSc1cnc(O)nc1	CSc1[c]nc(O)nc1 + [H]	106.9
amino	CSc1cnc(N)nc1	CSc1[c]nc(N)nc1 + [H]	107.0
nitro	CSc1cnc([N+](=O)[O-])nc1	CSc1[c]nc([N+](=O)[O-])nc1 + [H]	107.5

Proton affinity:

substituent	molecule	product	proton affinity (kcal/mol)
cyano	N#CC(N)C(=O)NCC1CCC1	N#CC(N)C(=[OH+])NCC1CCC1	213.1
phenoxy	NC(Oc1ccccc1)C(=O)NCC1CCC1	NC(Oc1ccccc1)C(=[OH+])NCC1CCC1	221.6
H	NCC(=O)NCC1CCC1	NCC(=[OH+])NCC1CCC1	223.5
dimethylphosphino	CP(C)C(N)C(=O)NCC1CCC1	CP(C)C(N)C(=[OH+])NCC1CCC1	226.3
propynyl	CC#CC(N)C(=O)NCC1CCC1	CC#CC(N)C(=[OH+])NCC1CCC1	227.1
4-aminophenyl	Nc1ccc(C(N)C(=O)NCC2CCC2)cc1	Nc1ccc(C(N)C(=[OH+])NCC2CCC2)cc1	231.9